# Geometry, calculated (isolated molecules, Å, at the energy minimum)

25
C8H12O4S
C 1.303 1.208 -0.071
O -2.039 -0.303 -0.090
O -1.453 1.270 2.506
H 2.293 -0.122 -2.326
C -1.451 -0.242 -2.434
S 2.642 0.052 0.021
H 3.407 1.225 -1.919
O -1.535 -0.508 3.861
C -2.312 -0.236 -1.415
C 3.129 0.195 -1.706
H -1.848 -0.195 -3.435
C -0.644 -0.873 1.716
H -0.381 -0.289 -2.311
C -1.252 0.098 2.690
H -1.174 -1.821 1.793
H 1.644 2.232 -0.176
H 0.389 -1.059 2.013
C 0.004 0.939 0.067
H -0.182 -1.169 -0.328
C -0.663 -0.400 0.273
H -1.893 0.178 4.439
H 3.983 -0.463 -1.847
H -0.683 1.775 0.056
H -3.379 -0.176 -1.571
O 2.095 -1.317 0.194

Structure: C=CO[C@@H](/C=C\[S@](C)=O)CC(=O)O

17
C6H7NO3
H -1.869 0.730 0.990
H -0.605 -1.349 -0.839
H 0.102 0.724 -1.931
O -2.604 -1.206 0.839
C -1.937 -0.102 0.279
C -0.537 -0.470 -0.192
C 2.620 1.366 -0.430
C 0.258 0.642 -0.860
H 2.088 -0.478 -1.247
C 0.350 -0.846 0.977
O 1.623 -0.414 0.757
H -2.532 0.231 -0.570
O 0.043 -1.417 1.982
C 1.695 0.234 -0.520
N 3.328 2.278 -0.404
H -2.058 -1.527 1.565
H 0.034 1.603 -0.395

Structure: N#C[C@@H]1C[C@H](CO)C(=O)O1

27
C8H13N3O3
C -0.538 -1.460 -1.465
H 2.448 3.344 -0.989
C -1.421 -1.823 -0.274
C 2.315 3.112 0.067
C 1.299 2.013 0.170
H -1.399 0.889 -0.235
H 3.276 2.830 0.490
H -0.356 -0.022 1.688
H -1.115 -1.073 -2.302
H 1.033 -1.050 2.038
C 0.279 -0.816 1.289
H 1.933 3.995 0.568
O 1.081 0.181 -2.093
H 2.767 0.609 0.003
C -2.549 -0.845 0.036
H -3.057 1.092 0.143
N 1.830 0.749 0.347
O 0.101 2.200 0.132
O -3.623 -1.268 0.431
H -0.034 -2.362 -1.818
H 0.137 -2.882 0.746
C 0.554 -0.452 -1.200
N 0.980 -0.320 0.107
N -2.318 0.478 -0.152
H -1.943 -2.753 -0.494
H -1.146 -2.318 1.814
C -0.537 -2.048 0.953

Structure: CC(=O)NN1CC[C@@H](C(N)=O)CC1=O

15
C5H6N2S2
C 2.196 -0.019 -0.825
H -2.763 -1.629 -0.315
N -1.932 -1.113 -0.102
S 0.428 1.829 -0.777
H 1.335 -1.294 0.781
C -1.964 -0.314 0.979
C 1.267 -0.400 0.180
H 2.410 1.695 -2.184
N -0.840 0.431 1.198
C 1.871 1.170 -1.414
H -1.157 -1.105 -0.742
H 3.071 -0.592 -1.089
H -0.913 1.064 1.976
C 0.255 0.508 0.327
S -3.263 -0.231 2.009

Structure: NC(=S)Nc1cccs1